Electron affinities of radicals (calculated, isolated molecules, 298.15 K, from a machine-learned potential, ±1.9 kJ/mol)

| radical | anion | electron affinity (kJ/mol) |
| --- | --- | --- |
| [O]CCC1CCCSC1 | [O-]CCC1CCCSC1 | 204 |
| [O]CCC1CCNC1 | [O-]CCC1CCNC1 | 190 |
| [O]CCC1CCNCC1 | [O-]CCC1CCNCC1 | 188 |
| OCCC1CC[N]CC1 | OCCC1CC[N-]CC1 | 94 |
| [O]CCC1CCNN1 | [O-]CCC1CCNN1 | 199 |
| OCCC1CC[N]N1 | OCCC1CC[N-]N1 | 56 |
| OCCC1CCN[N]1 | OCCC1CCN[N-]1 | 67 |